## Calculated vibrations (gas phase, harmonic)

### CO/C=C/C=N\C#N, C5H6N2O

Vibrational wavenumbers, cm⁻¹: 90, 91, 145, 209, 250, 299, 341, 412, 460, 614, 628, 736, 861, 958, 963, 975, 1009, 1183, 1191, 1222, 1277, 1304, 1360, 1420, 1478, 1507, 1512, 1636, 1677, 2240, 3043, 3122, 3143, 3181, 3190, 3212
Zero-point energy: 67.1 kcal/mol
Entropy at 298.15 K (vibrations below 60 cm^-1 counted as 60): 371.9 J/(mol K)
Rotational constants (GHz): 4.555, 1.023, 0.840

### CO/C=C\C=N/C(=O)OC, C6H9NO3

Vibrational wavenumbers, cm⁻¹: 26, 44, 53, 86, 141, 155, 164, 188, 233, 326, 358, 445, 489, 593, 669, 728, 787, 860, 902, 948, 966, 998, 1070, 1143, 1175, 1185, 1187, 1222, 1228, 1276, 1304, 1390, 1451, 1479, 1495, 1497, 1508, 1509, 1512, 1671, 1700, 1777, 3034, 3064, 3109, 3146, 3156, 3157, 3171, 3178, 3217
Zero-point energy: 94.6 kcal/mol
Entropy at 298.15 K (vibrations below 60 cm^-1 counted as 60): 445.2 J/(mol K)
Rotational constants (GHz): 4.260, 0.494, 0.487

### CO/C=C\C=N\C(=O)OC, C6H9NO3

Vibrational wavenumbers, cm⁻¹: 23, 41, 74, 110, 155, 162, 169, 184, 242, 313, 332, 417, 456, 527, 699, 761, 794, 823, 944, 957, 971, 1042, 1082, 1145, 1184, 1186, 1188, 1222, 1225, 1288, 1312, 1357, 1446, 1479, 1494, 1497, 1508, 1509, 1512, 1654, 1689, 1766, 3035, 3064, 3104, 3110, 3145, 3156, 3171, 3179, 3225
Zero-point energy: 94.5 kcal/mol
Entropy at 298.15 K (vibrations below 60 cm^-1 counted as 60): 442.2 J/(mol K)
Rotational constants (GHz): 4.718, 0.457, 0.425

### CO/C=C/C=N\C1CCC1, C8H13NO

Vibrational wavenumbers, cm⁻¹: 37, 72, 85, 136, 164, 216, 263, 291, 325, 358, 406, 566, 590, 612, 688, 772, 791, 838, 911, 935, 936, 955, 977, 982, 985, 1063, 1108, 1147, 1166, 1184, 1199, 1211, 1242, 1252, 1258, 1261, 1274, 1286, 1305, 1357, 1369, 1424, 1476, 1480, 1491, 1504, 1514, 1516, 1660, 1686, 3009, 3029, 3058, 3069, 3072, 3093, 3101, 3114, 3126, 3139, 3169, 3191, 3226
Zero-point energy: 125.4 kcal/mol
Entropy at 298.15 K (vibrations below 60 cm^-1 counted as 60): 422.7 J/(mol K)
Rotational constants (GHz): 2.905, 0.582, 0.509